Electron affinities of radicals (calculated, gas phase, 298.15 K, from a machine-learned potential, ±2 kJ/mol):

radical: anion; electron affinity (kJ/mol)
CC(=O)CC([NH])c1ccc(C)cc1: CC(=O)CC([NH-])c1ccc(C)cc1; 147
[NH]Cc1cc(O)nnn1: [NH-]Cc1cc(O)nnn1; 153
[CH2]C(=O)OC(C)COC(C)=O: [CH2-]C(=O)OC(C)COC(C)=O; 180
NCCC=C[CH]C(=O)O: NCCC=C[CH-]C(=O)O; 189
[CH2]C(=O)OCC(C)OC(C)=O: [CH2-]C(=O)OCC(C)OC(C)=O; 193
CC(=O)[CH]C(N)c1ccc(C)cc1: CC(=O)[CH-]C(N)c1ccc(C)cc1; 201
COC(=O)[C](O)C(=O)OCC(C)C: COC(=O)[C-](O)C(=O)OCC(C)C; 205
[CH2]C(=O)CC(N)c1ccc(C)cc1: [CH2-]C(=O)CC(N)c1ccc(C)cc1; 206
[NH]N=Cc1ccc(C(F)(F)F)cc1: [NH-]N=Cc1ccc(C(F)(F)F)cc1; 213
[CH2]C(=O)Nc1cc(C(C)(C)C)n[nH]1: [CH2-]C(=O)Nc1cc(C(C)(C)C)n[nH]1; 218
Nc1ncc([O])cn1: Nc1ncc([O-])cn1; 221
[O]CC(CCl)CCCl: [O-]CC(CCl)CCCl; 243
CC(=O)NC1=CC(C(C)(C)C)=N[N]1: CC(=O)Nc1cc(C(C)(C)C)n[n-]1; 267
COC(=O)C([O])C(=O)OCC(C)C: COC(=O)C([O-])C(=O)OCC(C)C; 272
CC(=O)[N]c1cc(C(C)(C)C)n[nH]1: CC(=O)[N-]c1cc(C(C)(C)C)n[nH]1; 273
COC(=O)[CH]S(=O)(=O)NCN(C)C: COC(=O)[CH-]S(=O)(=O)NCN(C)C; 299
COC(=O)CS(=O)(=O)[N]CN(C)C: COC(=O)CS(=O)(=O)[N-]CN(C)C; 329
NCc1cc([O])nnn1: NCc1cc([O-])nnn1; 333
NCCC=CCC([O])=O: NCCC=CCC(=O)[O-]; 349